Computed interaction energies (isolated molecules, molecules kept rigid in the shapes that they have in contact, zero with the same shapes far apart, machine-learned potential, ±0.4 kJ/mol):

C#N (hydrogen cyanide) and NC(N)=O (urea), H···O

{"distance_angstrom": 1.56, "energy_kj_per_mol": -14}
{"distance_angstrom": 1.76, "energy_kj_per_mol": -28}
{"distance_angstrom": 1.96, "energy_kj_per_mol": -31}
{"distance_angstrom": 2.16, "energy_kj_per_mol": -30}
{"distance_angstrom": 2.36, "energy_kj_per_mol": -26}
{"distance_angstrom": 2.66, "energy_kj_per_mol": -21}
{"distance_angstrom": 2.96, "energy_kj_per_mol": -16}
{"distance_angstrom": 3.46, "energy_kj_per_mol": -11}
{"distance_angstrom": 3.96, "energy_kj_per_mol": -8}
{"distance_angstrom": 4.96, "energy_kj_per_mol": -4}
{"distance_angstrom": 5.96, "energy_kj_per_mol": -3}
{"distance_angstrom": 7.96, "energy_kj_per_mol": -1}

C/C=C/P and c1cc[nH]c1 (pyrrole), P···N

{"distance_angstrom": 3.04, "energy_kj_per_mol": -11}
{"distance_angstrom": 3.24, "energy_kj_per_mol": -19}
{"distance_angstrom": 3.44, "energy_kj_per_mol": -21}
{"distance_angstrom": 3.64, "energy_kj_per_mol": -20}
{"distance_angstrom": 3.84, "energy_kj_per_mol": -18}
{"distance_angstrom": 4.14, "energy_kj_per_mol": -14}
{"distance_angstrom": 4.44, "energy_kj_per_mol": -11}
{"distance_angstrom": 4.94, "energy_kj_per_mol": -7}
{"distance_angstrom": 5.44, "energy_kj_per_mol": -4}
{"distance_angstrom": 6.44, "energy_kj_per_mol": -2}
{"distance_angstrom": 7.44, "energy_kj_per_mol": -1}
{"distance_angstrom": 9.44, "energy_kj_per_mol": 0}

NC[SiH3] and CC(=O)O (acetic acid), N···H

{"distance_angstrom": 1.34, "energy_kj_per_mol": -19}
{"distance_angstrom": 1.54, "energy_kj_per_mol": -51}
{"distance_angstrom": 1.74, "energy_kj_per_mol": -58}
{"distance_angstrom": 1.94, "energy_kj_per_mol": -54}
{"distance_angstrom": 2.14, "energy_kj_per_mol": -47}
{"distance_angstrom": 2.44, "energy_kj_per_mol": -35}
{"distance_angstrom": 2.74, "energy_kj_per_mol": -25}
{"distance_angstrom": 3.24, "energy_kj_per_mol": -14}
{"distance_angstrom": 3.74, "energy_kj_per_mol": -8}
{"distance_angstrom": 4.74, "energy_kj_per_mol": -3}
{"distance_angstrom": 5.74, "energy_kj_per_mol": -1}
{"distance_angstrom": 7.74, "energy_kj_per_mol": 0}

BrCSSCBr and CCO (ethanol), S···C

{"distance_angstrom": 3.17, "energy_kj_per_mol": -15}
{"distance_angstrom": 3.37, "energy_kj_per_mol": -22}
{"distance_angstrom": 3.57, "energy_kj_per_mol": -24}
{"distance_angstrom": 3.77, "energy_kj_per_mol": -23}
{"distance_angstrom": 3.97, "energy_kj_per_mol": -20}
{"distance_angstrom": 4.27, "energy_kj_per_mol": -16}
{"distance_angstrom": 4.57, "energy_kj_per_mol": -12}
{"distance_angstrom": 5.07, "energy_kj_per_mol": -7}
{"distance_angstrom": 5.57, "energy_kj_per_mol": -4}
{"distance_angstrom": 6.57, "energy_kj_per_mol": -2}
{"distance_angstrom": 7.57, "energy_kj_per_mol": -1}
{"distance_angstrom": 9.57, "energy_kj_per_mol": 0}